Calculated conformers of C=C[C@H](C[C@H](C=C)C(=O)OC)c1ccc(C)cc1 (isolated molecules, atoms numbered as in the SMILES, hydrogens last, from a machine-learned potential, ±0.004 eV)

conformer: shape | ΔE (eV)
1: C1-C2-C3-C4 127°; C2-C3-C4-C5 175°; C3-C4-C5-C6 -65°; C4-C5-C6-C7 112°; C4-C5-C8-O9 87° | 0.000
2: C1-C2-C3-C4 4°; C2-C3-C4-C5 175°; C3-C4-C5-C6 -68°; C4-C5-C6-C7 118°; C4-C5-C8-O9 80° | 0.007
3: C1-C2-C3-C4 3°; C2-C3-C4-C5 177°; C3-C4-C5-C6 -65°; C4-C5-C6-C7 117°; C4-C5-C8-O9 90° | 0.009
4: C1-C2-C3-C4 6°; C2-C3-C4-C5 165°; C3-C4-C5-C6 -171°; C4-C5-C6-C7 123°; C4-C5-C8-O9 -131° | 0.030
5: C1-C2-C3-C4 2°; C2-C3-C4-C5 177°; C3-C4-C5-C6 -60°; C4-C5-C6-C7 -85°; C4-C5-C8-O9 33° | 0.066